Bond dissociation enthalpies, computed (isolated molecules, 298.15 K, ±1.8 kJ/mol):

CC#CCC

bond,radicals formed,bond dissociation enthalpy (kJ/mol)
C-C,methyl radical ([CH3]) + [C]#CCC,523.1
C-C,[C]#CC + ethyl radical ([CH2]C),517.3
C-C,[CH2]C#CC + methyl radical ([CH3]),327.4
C-H,[CH2]C#CCC + hydrogen atom ([H]),379.6
C-H,CC#C[CH]C + hydrogen atom ([H]),369.7
C-H,[CH2]CC#CC + hydrogen atom ([H]),427.7

CC#CCCC

bond,radicals formed,bond dissociation enthalpy (kJ/mol)
C-C,methyl radical ([CH3]) + [C]#CCCC,523.0
C-C,[C]#CC + [CH2]CC,520.0
C-C,[CH2]C#CC + ethyl radical ([CH2]C),324.6
C-C,[CH2]CC#CC + methyl radical ([CH3]),378.6
C-H,[CH2]C#CCCC + hydrogen atom ([H]),379.3
C-H,CC#C[CH]CC + hydrogen atom ([H]),372.1
C-H,CC#CC[CH]C + hydrogen atom ([H]),416.8
C-H,[CH2]CCC#CC + hydrogen atom ([H]),424.8

CC#CCCCN

bond,radicals formed,bond dissociation enthalpy (kJ/mol)
C-C,methyl radical ([CH3]) + [C]#CCCCN,521.5
C-C,[C]#CC + [CH2]CCN,520.8
C-C,[CH2]C#CC + [CH2]CN,328.2
C-C,[CH2]CC#CC + [CH2]N,347.9
C-N,[CH2]CCC#CC + amino radical ([NH2]),358.8
C-H,[CH2]C#CCCCN + hydrogen atom ([H]),378.9
C-H,CC#C[CH]CCN + hydrogen atom ([H]),368.7
C-H,CC#CC[CH]CN + hydrogen atom ([H]),417.4
C-H,CC#CCC[CH]N + hydrogen atom ([H]),383.3
N-H,CC#CCCC[NH] + hydrogen atom ([H]),414.5

CC#CCCCl

bond,radicals formed,bond dissociation enthalpy (kJ/mol)
C-C,methyl radical ([CH3]) + [C]#CCCCl,526.7
C-C,[C]#CC + [CH2]CCl,518.0
C-C,[CH2]C#CC + [CH2]Cl,322.7
C-Cl,[CH2]CC#CC + chlorine atom ([Cl]),357.9
C-H,[CH2]C#CCCCl + hydrogen atom ([H]),381.5
C-H,CC#C[CH]CCl + hydrogen atom ([H]),372.5
C-H,CC#CC[CH]Cl + hydrogen atom ([H]),412.5

CC#CCCN

bond,radicals formed,bond dissociation enthalpy (kJ/mol)
C-C,methyl radical ([CH3]) + [C]#CCCN,522.9
C-C,[C]#CC + [CH2]CN,524.3
C-C,[CH2]C#CC + [CH2]N,300.0
C-N,[CH2]CC#CC + amino radical ([NH2]),365.0
C-H,[CH2]C#CCCN + hydrogen atom ([H]),380.0
C-H,CC#C[CH]CN + hydrogen atom ([H]),374.9
C-H,CC#CC[CH]N + hydrogen atom ([H]),387.4
N-H,CC#CCC[NH] + hydrogen atom ([H]),420.6

CC#CCCS(C)=O

bond,radicals formed,bond dissociation enthalpy (kJ/mol)
C-C,methyl radical ([CH3]) + [C]#CCCS(C)=O,526.2
C-C,[C]#CC + [CH2]CS(C)=O,512.4
C-C,[CH2]C#CC + [CH2]S(C)=O,326.5
C-S,[CH2]CC#CC + C[S]=O,229.2
C-S,CC#CCC[S]=O + methyl radical ([CH3]),227.3
C-H,[CH2]C#CCCS(C)=O + hydrogen atom ([H]),381.2
C-H,CC#C[CH]CS(C)=O + hydrogen atom ([H]),365.7
C-H,CC#CC[CH]S(C)=O + hydrogen atom ([H]),416.3
C-H,[CH2]S(=O)CCC#CC + hydrogen atom ([H]),423.3

CC#CCCc1ccc(C#N)cc1

bond,radicals formed,bond dissociation enthalpy (kJ/mol)
C-C,methyl radical ([CH3]) + [C]#CCCc1ccc(C#N)cc1,526.4
C-C,[C]#CC + [CH2]Cc1ccc(C#N)cc1,522.6
C-C,[CH2]C#CC + [CH2]c1ccc(C#N)cc1,275.5
C-C,[CH2]CC#CC + N#Cc1cc[c]cc1,438.3
C-C,CC#CCCc1cc[c]cc1 + [C]#N,563.0
C-H,[CH2]C#CCCc1ccc(C#N)cc1 + hydrogen atom ([H]),381.1
C-H,CC#C[CH]Cc1ccc(C#N)cc1 + hydrogen atom ([H]),372.9
C-H,CC#CC[CH]c1ccc(C#N)cc1 + hydrogen atom ([H]),370.1
C-H,CC#CCCc1[c]cc(C#N)cc1 + hydrogen atom ([H]),473.3
C-H,CC#CCCc1c[c]c(C#N)cc1 + hydrogen atom ([H]),478.1

CC(=O)CCBr

bond,radicals formed,bond dissociation enthalpy (kJ/mol)
C-C,methyl radical ([CH3]) + O=[C]CCBr,356.5
C-C,acetyl radical (C[C]=O) + [CH2]CBr,339.8
C-C,[CH2]C(C)=O + [CH2]Br,351.8
C-Br,[CH2]CC(C)=O + bromine atom ([Br]),295.9
C-H,[CH2]C(=O)CCBr + hydrogen atom ([H]),403.4
C-H,CC(=O)[CH]CBr + hydrogen atom ([H]),383.8
C-H,CC(=O)C[CH]Br + hydrogen atom ([H]),415.3